Computed geometry and vibrations (isolated molecules, Å, at the energy minimum)

C#CCC(=O)NCO, C5H7NO2:

15
C5H7NO2
H 0.3928 -2.0594 -1.2833
C 0.2609 -0.9878 -1.4276
H 1.3620 1.7001 1.4688
H 0.9258 -0.6972 -2.2409
H -0.9907 0.6107 0.1737
C 0.4282 1.1794 1.6790
H -0.3253 1.8904 2.0020
H 1.3411 -0.3032 2.4496
C -1.1236 -0.6850 -1.7702
O 0.6003 0.2522 2.7144
H -3.2827 -0.1933 -2.2554
N -0.0241 0.5708 0.4477
C 0.7907 -0.3076 -0.1720
C -2.2720 -0.4165 -2.0184
O 1.9164 -0.5539 0.2326

Harmonic vibrations (cm^-1): 45, 100, 120, 137, 270, 312, 353, 472, 486, 515, 540, 629, 649, 671, 713, 860, 954, 987, 1055, 1096, 1099, 1234, 1266, 1310, 1317, 1412, 1447, 1456, 1509, 1557, 1736, 2178, 3068, 3070, 3114, 3150, 3460, 3630, 3791
Zero-point energy: 3.209 eV
Entropy at 298.15 K (vibrations below 60 cm^-1 counted as 60): 382.4 J/(mol K)
Rotational constants (GHz): 3.900, 1.254, 1.016

COC[C@@](N)(C#N)CC(C)(C)C, C9H18N2O:

30
C9H18N2O
C 0.2572 0.2694 -2.5259
H -1.6168 -1.1666 -0.7394
H 3.2408 -0.3844 -0.9346
C 1.0468 -1.8969 -1.5511
H -1.5595 0.0529 4.3621
H 0.0394 -2.2782 -1.4067
C -2.0466 0.8431 3.7840
H -0.1432 -0.3603 2.4311
H -0.1089 1.4042 2.1553
O -1.9828 0.5712 2.4012
H 2.6936 1.1171 -1.6908
H -2.3117 -0.9390 0.7188
C 2.5824 0.0321 -1.6989
H 0.6052 -0.0491 -3.5094
N -1.4215 -1.0225 0.2417
C 0.7843 0.1195 -0.0256
H 1.2098 1.1190 0.1000
H 1.2972 -0.5374 0.6819
C -0.6780 0.2126 0.4436
C -0.6571 0.4782 1.9486
H -1.5687 1.7986 4.0158
H 0.3026 1.3573 -2.4844
N -1.8588 2.2925 -0.6848
H 1.3942 -2.2153 -2.5349
C 1.1274 -0.3723 -1.4471
H -0.7915 -0.0176 -2.4427
H 1.6842 -2.3664 -0.8006
H -3.0966 0.8921 4.0538
C -1.3404 1.3829 -0.1921
H 2.9169 -0.3369 -2.6689

Harmonic vibrations (cm^-1): 52, 64, 104, 111, 122, 173, 180, 217, 230, 240, 269, 277, 303, 305, 335, 355, 378, 394, 412, 418, 453, 490, 588, 712, 729, 766, 875, 918, 932, 946, 955, 961, 973, 1017, 1041, 1054, 1065, 1134, 1166, 1188, 1217, 1232, 1237, 1268, 1284, 1293, 1321, 1361, 1396, 1404, 1413, 1421, 1440, 1472, 1481, 1487, 1488, 1491, 1502, 1506, 1513, 1516, 1521, 1522, 1658, 2274, 2993, 3004, 3022, 3024, 3032, 3036, 3043, 3063, 3072, 3099, 3102, 3104, 3108, 3117, 3141, 3150, 3501, 3590
Zero-point energy: 7.242 eV
Entropy at 298.15 K (vibrations below 60 cm^-1 counted as 60): 493.5 J/(mol K)
Rotational constants (GHz): 1.612, 0.527, 0.480